## Computed reaction enthalpies from bond strengths (isolated molecules, 298.15 K, bond dissociation enthalpies in kcal/mol, ±0.6 kcal/mol)

CC(=O)ON1CCOC(C(C)C)C1 + chloromethane (CCl) -> methane (C) + CC(=O)ON1CCOC(C(C)C)C1Cl; broken H-C in CC(=O)ON1CCOC(C(C)C)C1 96.5, C-Cl in chloromethane (CCl) 83.6; formed H-C in methane (C) 104.7, C-Cl in CC(=O)ON1CCOC(C(C)C)C1Cl 81.3; ΔH 180.1 - 186.0 = -5.9 kcal/mol